Calculated reaction energies (isolated molecules, 298.15 K, ±0.5 kcal/mol)

reaction	type	reaction enthalpy (kcal/mol)
F[SiH2]OCCCl + chlorine (ClCl) = F[SiH2]OC(Cl)CCl + hydrogen chloride (Cl)	chlorination of a saturated carbon	-30.7
F[SiH2]OCCCl = C=CO[SiH2]F + hydrogen chloride (Cl)	loss of hydrogen chloride	11.9
F[SiH2]OCCCl + methane (C) = CCO[SiH2]F + chloromethane (CCl)	exchange of groups with methane	3.5
F[SiH2]OCCCl + water (O) = OCCO[SiH2]F + hydrogen chloride (Cl)	exchange of chlorine for hydroxyl	4.0
F[SiH2]OCCCl + chlorine (ClCl) = F[SiH2]OCC(Cl)Cl + hydrogen chloride (Cl)	chlorination of a saturated carbon	-26.7
F[SiH2]OCCCl + methane (C) = chloroethane (CCCl) + CO[SiH2]F	exchange of groups with methane	4.7
COCCC(=O)N(C)C + methane (C) = CCC(=O)N(C)C + dimethyl ether (COC)	exchange of groups with methane	5.7
COCCC(=O)N(C)C + chlorine (ClCl) = COCCC(=O)N(C)CCl + hydrogen chloride (Cl)	chlorination of a saturated carbon	-31.7
COCCC(=O)N(C)C + methane (C) = CCCOC + N,N-dimethylformamide (CN(C)C=O)	exchange of groups with methane	5.9
COCCC(=O)N(C)C + chlorine (ClCl) = COCC(Cl)C(=O)N(C)C + hydrogen chloride (Cl)	chlorination of a saturated carbon	-27.0
COCCC(=O)N(C)C + water (O) = dimethylamine (CNC) + COCCC(=O)O	hydrolysis of the C(=O)-N bond	6.0
CP(C)CC=S + chlorine (ClCl) = CP(CCl)CC=S + hydrogen chloride (Cl)	chlorination of a saturated carbon	-26.4
CP(C)CC=S + chlorine (ClCl) = CP(C)C(Cl)C=S + hydrogen chloride (Cl)	chlorination of a saturated carbon	-27.0
CP(C)CC=S + methane (C) = C=S + CCP(C)C	exchange of groups with methane	10.3
CP(C)CC=S + methane (C) = CC=S + CP(C)C	exchange of groups with methane	3.2